Relaxed molecules: computed positions (nm); atoms in the order of the SMILES, hydrogens last

# C[S@@](=O)[C@@H]1CC[C@H]1CC(=O)O

atom	x (nm)	y (nm)	z (nm)
C1	-0.0912	0.1055	0.2960
S2	-0.0007	-0.0312	0.2227
O3	-0.0831	-0.1532	0.2435
C4	-0.0254	0.0189	0.0517
C5	-0.1693	0.0173	-0.0038
C6	-0.1141	-0.0499	-0.1317
C7	0.0114	-0.0903	-0.0512
C8	0.1484	-0.0934	-0.1154
C9	0.1914	0.0339	-0.1830
O10	0.1343	0.1400	-0.1810
O11	0.3078	0.0164	-0.2489
H12	-0.0417	0.1991	0.2704
H13	-0.0902	0.0908	0.4036
H14	-0.1934	0.1034	0.2587
H15	0.0270	0.1128	0.0349
H16	-0.2310	-0.0515	0.0539
H17	-0.2192	0.1132	-0.0145
H18	-0.1727	-0.1306	-0.1748
H19	-0.0906	0.0240	-0.2079
H20	-0.0071	-0.1871	-0.0041
H21	0.2253	-0.1168	-0.0412
H22	0.1541	-0.1732	-0.1896
H23	0.3300	0.1018	-0.2882

Bonds of each atom but hydrogen, with their lengths:
C1: S2 0.1796, H12 0.1089, H13 0.1086, H14 0.1088
S2: C1 0.1796, O3 0.1487, C4 0.1799
O3: S2 0.1487
C4: S2 0.1799, C5 0.1542, C7 0.1545, H15 0.1088
C5: C4 0.1542, C6 0.1547, H16 0.1089, H17 0.1086
C6: C5 0.1547, C7 0.1545, H18 0.1086, H19 0.1087
C7: C4 0.1545, C6 0.1545, C8 0.1513, H20 0.1092
C8: C7 0.1513, C9 0.1504, H21 0.1094, H22 0.1091
C9: C8 0.1504, O10 0.1205, O11 0.1349
O10: C9 0.1205
O11: C9 0.1349, H23 0.0966

Angles: C1–S2–O3 107°, C1–S2–C4 96°, O3–S2–C4 107°, S2–C4–C5 118°, S2–C4–C7 114°, C5–C4–C7 89°, C4–C5–C6 88°, C5–C6–C7 88°, C4–C7–C6 88°, C4–C7–C8 121°, C6–C7–C8 121°, C7–C8–C9 116°, C8–C9–O10 127°, C8–C9–O11 111°, O10–C9–O11 122°

# O/C(=C/C1CC1)C[C@@H]1CO1

atom	x (nm)	y (nm)	z (nm)
O1	-0.2199	0.0175	-0.1203
C2	-0.1109	0.0471	-0.0433
C3	-0.0138	0.1237	-0.0943
C4	0.1073	0.1690	-0.0214
C5	0.2025	0.0699	0.0405
C6	0.2424	0.1450	-0.0832
C7	-0.1146	-0.0057	0.0970
C8	-0.1258	-0.1557	0.1068
C9	-0.0865	-0.2450	-0.0019
O10	-0.2256	-0.2176	0.0235
H11	-0.2605	-0.0627	-0.0845
H12	-0.0274	0.1580	-0.1963
H13	0.0982	0.2631	0.0316
H14	0.1788	-0.0349	0.0294
H15	0.2504	0.0963	0.1336
H16	0.3171	0.2224	-0.0741
H17	0.2443	0.0899	-0.1761
H18	-0.0253	0.0262	0.1505
H19	-0.2006	0.0379	0.1486
H20	-0.1245	-0.1958	0.2075
H21	-0.0568	-0.3465	0.0201
H22	-0.0485	-0.2020	-0.0938

Bonds of each atom but hydrogen, with their lengths:
O1: C2 0.1367, H11 0.0968
C2: O1 0.1367, C3 0.1338, C7 0.1500
C3: C2 0.1338, C4 0.1484, H12 0.1085
C4: C3 0.1484, C5 0.1507, C6 0.1505, H13 0.1084
C5: C4 0.1507, C6 0.1501, H14 0.1080, H15 0.1080
C6: C4 0.1505, C5 0.1501, H16 0.1080, H17 0.1080
C7: C2 0.1500, C8 0.1507, H18 0.1089, H19 0.1094
C8: C7 0.1507, C9 0.1461, O10 0.1440, H20 0.1084
C9: C8 0.1461, O10 0.1440, H21 0.1080, H22 0.1083
O10: C8 0.1440, C9 0.1440

Angles: O1–C2–C3 119°, O1–C2–C7 116°, C3–C2–C7 125°, C2–C3–C4 125°, C3–C4–C5 121°, C3–C4–C6 119°, C5–C4–C6 60°, C4–C5–C6 60°, C4–C6–C5 60°, C2–C7–C8 114°, C7–C8–C9 123°, C7–C8–O10 116°, C9–C8–O10 60°, C8–C9–O10 60°, C8–O10–C9 61°

C2=C3 E: O1 and C4 on opposite sides

# O=C(CCC(=O)c1ccncc1)B(O)O

atom	x (nm)	y (nm)	z (nm)
O1	0.0793	0.2222	-0.1895
C2	0.0606	0.2548	-0.0734
C3	0.1368	0.1822	0.0371
C4	0.1332	0.0319	0.0159
C5	-0.0062	-0.0234	0.0305
O6	-0.1015	0.0488	0.0537
C7	-0.0270	-0.1707	0.0155
C8	0.0772	-0.2586	-0.0121
C9	0.0485	-0.3943	-0.0243
N10	-0.0739	-0.4455	-0.0109
C11	-0.1733	-0.3599	0.0156
C12	-0.1553	-0.2230	0.0296
B13	-0.0490	0.3652	-0.0347
O14	-0.0310	0.4932	-0.0750
O15	-0.1575	0.3291	0.0378
H16	0.2401	0.2172	0.0328
H17	0.0968	0.2086	0.1350
H18	0.1989	-0.0201	0.0859
H19	0.1687	0.0081	-0.0847
H20	0.1787	-0.2242	-0.0248
H21	0.1276	-0.4648	-0.0458
H22	-0.2718	-0.4034	0.0258
H23	-0.2384	-0.1574	0.0507
H24	-0.1042	0.5493	-0.0484
H25	-0.1573	0.2345	0.0577

Bonds of each atom but hydrogen, with their lengths:
O1: C2 0.1220
C2: O1 0.1220, C3 0.1526, B13 0.1603
C3: C2 0.1526, C4 0.1518, H16 0.1092, H17 0.1090
C4: C3 0.1518, C5 0.1507, H18 0.1092, H19 0.1093
C5: C4 0.1507, O6 0.1218, C7 0.1495
O6: C5 0.1218
C7: C5 0.1495, C8 0.1391, C12 0.1393
C8: C7 0.1391, C9 0.1392, H20 0.1079
C9: C8 0.1392, N10 0.1334, H21 0.1081
N10: C9 0.1334, C11 0.1338
C11: N10 0.1338, C12 0.1388, H22 0.1082
C12: C7 0.1393, C11 0.1388, H23 0.1080
B13: C2 0.1603, O14 0.1354, O15 0.1354
O14: B13 0.1354, H24 0.0960
O15: B13 0.1354, H25 0.0967

Angles: O1–C2–C3 119°, O1–C2–B13 121°, C3–C2–B13 120°, C2–C3–C4 111°, C3–C4–C5 112°, C4–C5–O6 122°, C4–C5–C7 119°, O6–C5–C7 120°, C5–C7–C8 123°, C5–C7–C12 119°, C8–C7–C12 118°, C7–C8–C9 119°, C8–C9–N10 124°, C9–N10–C11 117°, N10–C11–C12 124°, C7–C12–C11 119°, C2–B13–O14 119°, C2–B13–O15 120°, O14–B13–O15 121°

# CC(=O)OCCC[Si](C)(C)C

atom	x (nm)	y (nm)	z (nm)
C1	-0.4029	-0.2320	-0.1705
C2	-0.3309	-0.1393	-0.0771
O3	-0.3525	-0.0213	-0.0656
O4	-0.2373	-0.2055	-0.0069
C5	-0.1600	-0.1256	0.0846
C6	-0.0447	-0.0567	0.0148
C7	0.0400	0.0230	0.1139
Si8	0.1873	0.1106	0.0372
C9	0.1276	0.2313	-0.0922
C10	0.3003	-0.0154	-0.0424
C11	0.2798	0.2024	0.1711
H12	-0.3321	-0.2740	-0.2416
H13	-0.4462	-0.3146	-0.1145
H14	-0.4804	-0.1773	-0.2230
H15	-0.1236	-0.1963	0.1589
H16	-0.2252	-0.0528	0.1323
H17	0.0160	-0.1324	-0.0354
H18	-0.0850	0.0091	-0.0622
H19	-0.0225	0.0981	0.1634
H20	0.0764	-0.0431	0.1934
H21	0.0588	0.3044	-0.0494
H22	0.0754	0.1804	-0.1734
H23	0.2113	0.2861	-0.1359
H24	0.3340	-0.0898	0.0299
H25	0.2501	-0.0681	-0.1237
H26	0.3888	0.0329	-0.0842
H27	0.3157	0.1343	0.2484
H28	0.2158	0.2765	0.2193
H29	0.3662	0.2549	0.1303

Bonds of each atom but hydrogen, with their lengths:
C1: C2 0.1500, H12 0.1088, H13 0.1088, H14 0.1084
C2: C1 0.1500, O3 0.1205, O4 0.1344
O3: C2 0.1205
O4: C2 0.1344, C5 0.1440
C5: O4 0.1440, C6 0.1514, H15 0.1088, H16 0.1087
C6: C5 0.1514, C7 0.1528, H17 0.1092, H18 0.1090
C7: C6 0.1528, Si8 0.1878, H19 0.1095, H20 0.1096
Si8: C7 0.1878, C9 0.1868, C10 0.1870, C11 0.1868
C9: Si8 0.1868, H21 0.1091, H22 0.1091, H23 0.1092
C10: Si8 0.1870, H24 0.1091, H25 0.1091, H26 0.1091
C11: Si8 0.1868, H27 0.1091, H28 0.1091, H29 0.1090

Angles: C1–C2–O3 125°, C1–C2–O4 111°, O3–C2–O4 124°, C2–O4–C5 116°, O4–C5–C6 112°, C5–C6–C7 111°, C6–C7–Si8 114°, C7–Si8–C9 109°, C7–Si8–C10 109°, C7–Si8–C11 109°, C9–Si8–C10 109°, C9–Si8–C11 110°, C10–Si8–C11 110°

# FCC#CCc1ccncc1

atom	x (nm)	y (nm)	z (nm)
F1	-0.1686	-0.3869	-0.1377
C2	-0.0335	-0.3568	-0.1334
C3	-0.0073	-0.2496	-0.0381
C4	0.0157	-0.1613	0.0405
C5	0.0412	-0.0519	0.1342
C6	0.0214	0.0834	0.0700
C7	-0.1054	0.1392	0.0586
C8	-0.1192	0.2632	-0.0025
N9	-0.0170	0.3335	-0.0519
C10	0.1043	0.2790	-0.0405
C11	0.1284	0.1557	0.0190
H12	0.0197	-0.4474	-0.1048
H13	-0.0029	-0.3274	-0.2336
H14	-0.0258	-0.0623	0.2197
H15	0.1431	-0.0602	0.1722
H16	-0.1925	0.0872	0.0961
H17	-0.2171	0.3084	-0.0122
H18	0.1864	0.3371	-0.0807
H19	0.2293	0.1172	0.0250

Bonds of each atom but hydrogen, with their lengths:
F1: C2 0.1385
C2: F1 0.1385, C3 0.1458, H12 0.1089, H13 0.1088
C3: C2 0.1458, C4 0.1204
C4: C3 0.1204, C5 0.1463
C5: C4 0.1463, C6 0.1511, H14 0.1091, H15 0.1091
C6: C5 0.1511, C7 0.1390, C11 0.1388
C7: C6 0.1390, C8 0.1389, H16 0.1082
C8: C7 0.1389, N9 0.1335, H17 0.1083
N9: C8 0.1335, C10 0.1335
C10: N9 0.1335, C11 0.1390, H18 0.1083
C11: C6 0.1388, C10 0.1390, H19 0.1082

Angles: F1–C2–C3 111°, C2–C3–C4 179°, C3–C4–C5 179°, C4–C5–C6 112°, C5–C6–C7 121°, C5–C6–C11 121°, C7–C6–C11 118°, C6–C7–C8 119°, C7–C8–N9 124°, C8–N9–C10 117°, N9–C10–C11 124°, C6–C11–C10 119°

# O=C(O)[C@@H](CCl)NOC(F)(F)F

atom	x (nm)	y (nm)	z (nm)
O1	0.0744	-0.2237	-0.0213
C2	0.0087	-0.1611	0.0569
O3	-0.0627	-0.2159	0.1567
C4	-0.0027	-0.0095	0.0580
C5	0.0662	0.0498	0.1797
Cl6	0.2394	0.0075	0.1830
N7	0.0524	0.0505	-0.0620
O8	-0.0342	0.0122	-0.1707
C9	-0.0864	0.1251	-0.2248
F10	0.0061	0.2055	-0.2753
F11	-0.1569	0.1957	-0.1363
F12	-0.1672	0.0865	-0.3218
H13	-0.0491	-0.3114	0.1519
H14	-0.1081	0.0178	0.0639
H15	0.0595	0.1579	0.1762
H16	0.0218	0.0114	0.2709
H17	0.1386	0.0020	-0.0854

Bonds of each atom but hydrogen, with their lengths:
O1: C2 0.1198
C2: O1 0.1198, O3 0.1344, C4 0.1520
O3: C2 0.1344, H13 0.0966
C4: C2 0.1520, C5 0.1519, N7 0.1450, H14 0.1090
C5: C4 0.1519, Cl6 0.1783, H15 0.1084, H16 0.1085
Cl6: C5 0.1783
N7: C4 0.1450, O8 0.1442, H17 0.1016
O8: N7 0.1442, C9 0.1356
C9: O8 0.1356, F10 0.1326, F11 0.1334, F12 0.1320
F10: C9 0.1326
F11: C9 0.1334
F12: C9 0.1320

Angles: O1–C2–O3 124°, O1–C2–C4 125°, O3–C2–C4 111°, C2–C4–C5 111°, C2–C4–N7 112°, C5–C4–N7 109°, C4–C5–Cl6 111°, C4–N7–O8 107°, N7–O8–C9 108°, O8–C9–F10 113°, O8–C9–F11 112°, O8–C9–F12 107°, F10–C9–F11 107°, F10–C9–F12 109°, F11–C9–F12 109°

C4 [C@@H]: H14, C5, N7 clockwise seen from C2

# O=C/C=C\[C@@H]1C[C@@H]1c1ccc([N+](=O)[O-])cc1

atom	x (nm)	y (nm)	z (nm)
O1	0.1414	0.3552	0.2348
C2	0.2180	0.3351	0.1427
C3	0.2284	0.2112	0.0644
C4	0.1622	0.0965	0.0881
C5	0.0674	0.0694	0.1963
C6	0.0566	-0.0736	0.2453
C7	-0.0550	-0.0166	0.1650
C8	-0.0830	-0.0605	0.0255
C9	-0.1360	0.0317	-0.0654
C10	-0.1651	-0.0053	-0.1957
C11	-0.1403	-0.1362	-0.2342
N12	-0.1707	-0.1763	-0.3721
O13	-0.2173	-0.0916	-0.4467
O14	-0.1475	-0.2920	-0.4040
C15	-0.0880	-0.2302	-0.1471
C16	-0.0596	-0.1912	-0.0168
H17	0.2874	0.4149	0.1112
H18	0.2973	0.2147	-0.0190
H19	0.1806	0.0139	0.0200
H20	0.0525	0.1484	0.2678
H21	0.0416	-0.0888	0.3511
H22	0.1215	-0.1456	0.1974
H23	-0.1431	0.0133	0.2202
H24	-0.1533	0.1335	-0.0333
H25	-0.2058	0.0647	-0.2669
H26	-0.0707	-0.3309	-0.1814
H27	-0.0198	-0.2636	0.0529

Bonds of each atom but hydrogen, with their lengths:
O1: C2 0.1215
C2: O1 0.1215, C3 0.1469, H17 0.1103
C3: C2 0.1469, C4 0.1345, H18 0.1082
C4: C3 0.1345, C5 0.1464, H19 0.1086
C5: C4 0.1464, C6 0.1515, C7 0.1528, H20 0.1076
C6: C5 0.1515, C7 0.1488, H21 0.1079, H22 0.1081
C7: C5 0.1528, C6 0.1488, C8 0.1489, H23 0.1082
C8: C7 0.1489, C9 0.1399, C16 0.1394
C9: C8 0.1399, C10 0.1385, H24 0.1081
C10: C9 0.1385, C11 0.1387, H25 0.1078
C11: C10 0.1387, N12 0.1468, C15 0.1384
N12: C11 0.1468, O13 0.1221, O14 0.1222
O13: N12 0.1221
O14: N12 0.1222
C15: C11 0.1384, C16 0.1389, H26 0.1078
C16: C8 0.1394, C15 0.1389, H27 0.1081

Angles: O1–C2–C3 126°, C2–C3–C4 126°, C3–C4–C5 127°, C4–C5–C6 117°, C4–C5–C7 118°, C6–C5–C7 59°, C5–C6–C7 61°, C5–C7–C6 60°, C5–C7–C8 121°, C6–C7–C8 122°, C7–C8–C9 119°, C7–C8–C16 122°, C9–C8–C16 119°, C8–C9–C10 121°, C9–C10–C11 118°, C10–C11–N12 119°, C10–C11–C15 122°, N12–C11–C15 119°, C11–N12–O13 118°, C11–N12–O14 118°, O13–N12–O14 125°, C11–C15–C16 118°, C8–C16–C15 121°

C3=C4 Z: C2 and C5 on the same side

# CC(=O)C/C=C(/O)CCC(=O)O

atom	x (nm)	y (nm)	z (nm)
C1	-0.0432	-0.3672	-0.0395
C2	-0.0492	-0.2180	-0.0192
O3	-0.0289	-0.1676	0.0889
C4	-0.0779	-0.1355	-0.1440
C5	-0.1347	0.0008	-0.1209
C6	-0.0667	0.1069	-0.0759
O7	-0.1325	0.2252	-0.0615
C8	0.0792	0.1068	-0.0413
C9	0.1087	0.1172	0.1086
C10	0.0943	0.2554	0.1646
O11	0.0461	0.3510	0.1080
O12	0.1425	0.2646	0.2894
H13	-0.1438	-0.4043	-0.0593
H14	-0.0033	-0.4156	0.0490
H15	0.0176	-0.3913	-0.1267
H16	-0.1440	-0.1935	-0.2084
H17	0.0176	-0.1316	-0.1977
H18	-0.2403	0.0150	-0.1400
H19	-0.0745	0.2881	-0.0163
H20	0.1285	0.1890	-0.0938
H21	0.1237	0.0142	-0.0769
H22	0.0431	0.0504	0.1646
H23	0.2105	0.0846	0.1301
H24	0.1271	0.3553	0.3184

Bonds of each atom but hydrogen, with their lengths:
C1: C2 0.1507, H13 0.1090, H14 0.1085, H15 0.1090
C2: C1 0.1507, O3 0.1210, C4 0.1523
O3: C2 0.1210
C4: C2 0.1523, C5 0.1495, H16 0.1090, H17 0.1096
C5: C4 0.1495, C6 0.1338, H18 0.1082
C6: C5 0.1338, O7 0.1361, C8 0.1499
O7: C6 0.1361, H19 0.0968
C8: C6 0.1499, C9 0.1531, H20 0.1093, H21 0.1087
C9: C8 0.1531, C10 0.1498, H22 0.1091, H23 0.1090
C10: C9 0.1498, O11 0.1211, O12 0.1341
O11: C10 0.1211
O12: C10 0.1341, H24 0.0965

Angles: C1–C2–O3 122°, C1–C2–C4 116°, O3–C2–C4 123°, C2–C4–C5 116°, C4–C5–C6 126°, C5–C6–O7 119°, C5–C6–C8 125°, O7–C6–C8 117°, C6–C8–C9 114°, C8–C9–C10 114°, C9–C10–O11 126°, C9–C10–O12 112°, O11–C10–O12 122°

C5=C6 E: C4 and O7 on opposite sides